Electron affinities of radicals, calculated (isolated molecules, 298.15 K, machine-learned potential, ±0.5 kcal/mol):

radical: anion | electron affinity (kcal/mol)
[CH2]C(=O)N1CCN(C(F)(F)F)CC1: [CH2-]C(=O)N1CCN(C(F)(F)F)CC1 | 45.2
CC(=O)N[CH]C(=O)N=CCO: CC(=O)N[CH-]C(=O)N=CCO | 54.7
[CH2]C(=O)NCC(=O)N=CCO: [CH2-]C(=O)NCC(=O)N=CCO | 55.2
CC(=O)[N]CC(=O)N=CCO: CC(=O)[N-]CC(=O)N=CCO | 80.7